Computed geometry and vibrations (gas phase, Å, at the energy minimum)

CCOc1c(O)ncc(C(F)F)c1Cl, C8H8ClF2NO2

22
CCOc1c(O)ncc(C(F)F)c1Cl C8H8ClF2NO2
H -2.277 2.721 -1.666
F -2.867 2.727 0.227
O 1.567 -0.254 -0.234
C 0.217 -0.278 -0.329
H 1.674 0.436 1.709
F -3.966 1.717 -1.365
H -3.560 -0.548 -0.791
H -0.460 -3.328 -0.067
H 3.984 -0.459 2.039
O 0.189 -2.614 -0.057
C -0.505 -1.484 -0.276
Cl 0.304 2.382 -0.612
H 3.906 0.566 0.599
C 2.060 -0.393 1.110
N -1.810 -1.574 -0.433
C 3.563 -0.368 1.039
C -2.719 2.042 -0.940
C -2.495 -0.445 -0.653
H 1.694 -1.332 1.528
H 3.927 -1.194 0.432
C -0.519 0.874 -0.546
C -1.907 0.805 -0.716

Frequencies (harmonic, cm-1): 40, 49, 59, 72, 106, 160, 165, 224, 229, 248, 289, 317, 341, 388, 415, 474, 520, 532, 553, 591, 644, 678, 703, 782, 825, 828, 878, 937, 957, 1024, 1079, 1098, 1144, 1156, 1175, 1185, 1258, 1290, 1310, 1328, 1365, 1384, 1404, 1409, 1434, 1487, 1492, 1510, 1514, 1529, 1632, 1641, 3031, 3054, 3084, 3112, 3135, 3143, 3218, 3780
Zero-point energy: 415 kJ/mol
Entropy at 298.15 K (vibrations below 60 cm^-1 counted as 60): 490.7 J/(mol K)
Rotational constants (GHz): 0.973, 0.422, 0.313

CCOc1c(OC(F)(F)F)ccnc1CNC(C)=O, C11H13F3N2O3

32
CCOc1c(OC(F)(F)F)ccnc1CNC(C)=O C11H13F3N2O3
H 0.903 -2.396 0.358
O 1.199 -0.695 -0.789
O -2.531 -0.702 -1.091
C 0.565 -1.981 -0.593
H -2.467 2.412 -0.853
H 1.687 1.119 3.343
N -2.158 1.526 -1.212
H 2.053 -2.979 -1.777
C -2.944 0.441 -0.974
C -0.733 1.353 -1.391
C -4.366 0.740 -0.575
N -0.299 2.183 0.836
F 4.024 -0.085 0.413
F 4.367 -1.704 1.794
H 0.040 2.900 2.733
H 0.511 -3.837 -1.646
H -0.346 2.213 -1.935
C 0.972 -2.856 -1.749
C -0.014 1.242 -0.068
C 3.706 -0.580 1.603
C 0.898 0.211 0.173
H 0.644 -2.418 -2.689
F 4.106 0.306 2.518
H -0.514 -1.830 -0.566
H -4.628 1.789 -0.694
H -0.566 0.461 -1.985
H -4.499 0.454 0.467
C 0.301 2.125 2.024
O 2.387 -0.861 1.711
H -5.032 0.128 -1.177
C 1.218 1.141 2.372
C 1.516 0.183 1.421

Frequencies (harmonic, cm-1): 19, 30, 34, 41, 42, 46, 70, 76, 109, 118, 162, 206, 232, 243, 268, 287, 304, 325, 363, 386, 444, 464, 503, 512, 544, 545, 589, 613, 618, 636, 642, 678, 696, 787, 805, 832, 840, 858, 870, 899, 927, 978, 991, 1017, 1047, 1061, 1065, 1104, 1137, 1143, 1189, 1214, 1236, 1248, 1260, 1289, 1291, 1298, 1310, 1310, 1321, 1385, 1405, 1408, 1437, 1470, 1479, 1480, 1492, 1495, 1509, 1515, 1534, 1553, 1624, 1630, 1742, 3045, 3050, 3058, 3078, 3101, 3132, 3138, 3140, 3154, 3164, 3186, 3224, 3641
Zero-point energy: 637 kJ/mol
Entropy at 298.15 K (vibrations below 60 cm^-1 counted as 60): 599.3 J/(mol K)
Rotational constants (GHz): 0.678, 0.228, 0.189